Calculated electron affinities of radicals (gas phase, 298.15 K, ±0.5 kcal/mol):

{"radical": "CSc1ncc(C[NH])cn1", "anion": "CSc1ncc(C[NH-])cn1", "electron_affinity_kcal_per_mol": 34.1}
{"radical": "[CH2]C(=O)Nc1ncc(SC)cn1", "anion": "[CH2-]C(=O)Nc1ncc(SC)cn1", "electron_affinity_kcal_per_mol": 48.8}
{"radical": "[CH2]S(=O)(=O)c1ncc(SC)cn1", "anion": "[CH2-]S(=O)(=O)c1ncc(SC)cn1", "electron_affinity_kcal_per_mol": 57.9}
{"radical": "CSc1cnc([N]C(C)=O)nc1", "anion": "CSc1cnc([N-]C(C)=O)nc1", "electron_affinity_kcal_per_mol": 71.4}
{"radical": "CSc1cnc([O])nc1", "anion": "CSc1cnc([O-])nc1", "electron_affinity_kcal_per_mol": 73.6}